Enthalpies of isomers, computed (isolated molecules, 298.15 K)

C5H4BN7O3 (±0.011 eV):

isomer: enthalpy above the lowest of these (eV)
O/N=C\c1nnc2nnnc(B(O)O)c2n1: 0.000
O/N=C/c1nnc2nnnc(B(O)O)c2n1: 0.176

C4H11BO5S (±0.02 eV):

CO[C@@](O)(C[S@@](C)=O)B(O)O: 0.000
C[S@@](=O)COCOCB(O)O: 0.657

C6H12NO2P (±0.009 eV):

CP(C)[N@@]1C[C@@H]1CC(=O)O: 0.000
CP(C)[N@@]1C[C@H]1CC(=O)O: 0.050

C6H12FNO2 (±0.02 eV):

CC(=O)N[C@@H](CO)CCF: 0.000
OCN[C@@H]1CCC[C@@]1(O)F: 0.067
CC(=O)O[C@@H](CN)CCF: 0.085